Tautomers (computed, gas phase, 298.15 K, machine-learned potential, ±1.5 kJ/mol):

tautomer A: tautomer B; ΔH (A to B) (kJ/mol); ΔG (A to B) (kJ/mol); B at equilibrium (%)
- Cc1ncn[nH]1: Cc1nnc[nH]1; 23; 25; <1
- Cc1ncn[nH]1: C=C1NC=NN1; 120; 122; <1
- Cc1ncn[nH]1: C=C1N=CNN1; 150; 153; <1
- CC(=O)C=C(O)CO: CC(O)=CC(O)=CO; 57; 57; <1
- CC(=O)C=C(O)CO: CC(O)=CC(O)C=O; 46; 49; <1
- CC(=O)C=C(O)CO: CC(=O)CC(O)C=O; 12; 11; 1
- CC(=O)C=C(O)CO: C=C(O)CC(O)=CO; 83; 85; <1
- C=C(C)C(=N)CO: C=C(C)C(N)C=O; 4; 0; 47
- C=C(C)C(=N)CO: C=C(C)C(N)=CO; -2; -1; 63
- CC(=O)C(C)C: C=C(O)C(C)C; 47; 50; <1
- CC(=O)C(C)C: CC(C)=C(C)O; 46; 43; <1
- CC(=O)OC(C)(C)C: C=C(O)OC(C)(C)C; 118; 119; <1
- COC(C)CC(C)=O: COC(C)C=C(C)O; 34; 40; <1
- COC(C)CC(C)=O: C=C(O)CC(C)OC; 40; 45; <1
- Oc1ccc(Cl)[nH]1: OC1=CCC(Cl)=N1; 18; 20; <1
- Oc1ccc(Cl)[nH]1: O=C1CC=C(Cl)N1; -38; -38; >99
- Oc1ccc(Cl)[nH]1: OC1=NC(Cl)=CC1; 4; 6; 7
- Oc1ccc(Cl)[nH]1: O=C1CCC(Cl)=N1; -36; -36; >99
- CCC(=O)CC(C)(C)C: CC=C(O)CC(C)(C)C; 45; 43; <1
- CCC(=O)CC(C)(C)C: CCC(O)=CC(C)(C)C; 54; 53; <1
- C=CC(C=O)C(C)(C)C: C=CC(=CO)C(C)(C)C; 19; 23; <1
- O=C(C=CO)CCCl: O=CC=C(O)CCCl; 3; 5; 14
- O=C(C=CO)CCCl: OC=CC(O)=CCCl; 70; 70; <1
- O=C(C=CO)CCCl: O=CCC(O)=CCCl; 54; 52; <1
- O=C(C=CO)CCCl: O=CCC(=O)CCCl; 21; 17; <1
- COC(=O)CC(O)CN: COC(O)=CC(O)CN; 98; 101; <1